Vibrations of CN[C@@H]1[C@@H](Cl)[C@@H](C#N)S[C@]1(F)NN, C6H10ClFN4S, computed (isolated molecules, harmonic):

Frequencies (harmonic, cm-1): 49, 63, 82, 119, 141, 160, 187, 194, 219, 240, 286, 328, 329, 339, 367, 384, 452, 468, 495, 505, 646, 672, 710, 736, 753, 794, 832, 908, 946, 970, 1010, 1045, 1105, 1127, 1148, 1156, 1188, 1201, 1218, 1266, 1277, 1289, 1332, 1337, 1363, 1411, 1469, 1476, 1495, 1510, 1533, 1685, 2291, 2980, 3003, 3102, 3111, 3124, 3144, 3468, 3531, 3550, 3570
Zero-point energy: 109.9 kcal/mol
Entropy at 298.15 K (vibrations below 60 cm^-1 counted as 60): 487.6 J/(mol K)
Rotational constants (GHz): 0.804, 0.549, 0.421